## Calculated vibrations (gas phase, harmonic)

### CC(=O)N[C@@H]1CC[C@@H](c2ccc(N)cc2)C1=O, C13H16N2O2

Vibrational wavenumbers, cm⁻¹: 18, 24, 50, 56, 68, 95, 114, 146, 181, 226, 247, 275, 282, 349, 360, 375, 399, 415, 494, 503, 516, 540, 563, 576, 635, 636, 653, 665, 712, 750, 766, 827, 831, 839, 873, 885, 927, 949, 964, 968, 995, 1014, 1027, 1034, 1061, 1084, 1090, 1141, 1151, 1155, 1197, 1202, 1218, 1223, 1259, 1283, 1297, 1308, 1318, 1320, 1334, 1354, 1367, 1388, 1408, 1473, 1479, 1494, 1500, 1512, 1540, 1560, 1634, 1658, 1677, 1745, 1798, 2986, 3038, 3047, 3058, 3058, 3122, 3137, 3143, 3159, 3160, 3169, 3181, 3185, 3567, 3603, 3668
Zero-point energy: 7.460 eV
Entropy at 298.15 K (vibrations below 60 cm^-1 counted as 60): 542.1 J/(mol K)
Rotational constants (GHz): 1.316, 0.192, 0.190

### CC(=O)N[C@@H]1CC[C@H](c2ccc(N)cc2)C1=O, C13H16N2O2

Vibrational wavenumbers, cm⁻¹: 20, 40, 49, 57, 84, 97, 109, 159, 176, 250, 258, 273, 319, 348, 362, 382, 404, 417, 494, 497, 510, 532, 587, 609, 630, 635, 648, 657, 691, 726, 759, 827, 828, 847, 873, 890, 928, 951, 953, 970, 1009, 1014, 1033, 1050, 1060, 1063, 1097, 1122, 1150, 1160, 1188, 1205, 1216, 1224, 1254, 1272, 1300, 1307, 1322, 1327, 1341, 1350, 1363, 1388, 1408, 1468, 1478, 1496, 1504, 1514, 1540, 1558, 1633, 1657, 1675, 1744, 1798, 2989, 3051, 3057, 3058, 3067, 3122, 3134, 3144, 3163, 3171, 3172, 3192, 3196, 3565, 3603, 3667
Zero-point energy: 7.469 eV
Entropy at 298.15 K (vibrations below 60 cm^-1 counted as 60): 538.2 J/(mol K)
Rotational constants (GHz): 1.032, 0.218, 0.212

### C=C/C=C/C=C/CC(C)=O, C9H12O

Vibrational wavenumbers, cm⁻¹: 35, 37, 89, 96, 117, 134, 200, 253, 266, 337, 351, 399, 472, 518, 567, 610, 657, 789, 847, 892, 901, 920, 954, 958, 983, 1001, 1036, 1043, 1094, 1152, 1162, 1206, 1252, 1269, 1297, 1316, 1323, 1330, 1354, 1394, 1457, 1470, 1479, 1486, 1630, 1682, 1693, 1776, 3042, 3050, 3112, 3114, 3136, 3141, 3147, 3149, 3152, 3159, 3165, 3246
Zero-point energy: 5.015 eV
Entropy at 298.15 K (vibrations below 60 cm^-1 counted as 60): 446.6 J/(mol K)
Rotational constants (GHz): 4.469, 0.380, 0.371